Computed acidities of C=CCC(=O)C=CC(O)CC(C)=O (isolated molecules, 298.15 K, ±0.6 kcal/mol):

ion formed: atom; deprotonation enthalpy (kcal/mol)
- C=C[CH-]C(=O)C=CC(O)CC(C)=O: C; 344.0
- C=CCC(=O)C=CC(O)[CH-]C(C)=O: C; 345.6
- C=CCC(=O)C=CC(O)CC([CH2-])=O: C; 349.7
- C=CCC(=O)C=CC([O-])CC(C)=O: O; 353.5